Geometry of COC(=O)[C@@H]1OCC[C@@H](O)[C@@]1(C=O)S[C@H](C)Oc1ncccn1, C14H18N2O6S, computed (gas phase, Å, at the energy minimum)

41
COC(=O)[C@@H]1OCC[C@@H](O)[C@@]1(C=O)S[C@H](C)Oc1ncccn1 C14H18N2O6S
H -0.72 -3.90 -4.15
C -0.30 -4.64 -0.90
C -0.34 0.97 0.60
S 1.45 0.58 0.45
C -1.20 0.37 -0.53
O 0.07 3.33 2.75
O 1.11 -1.46 -1.15
H 0.60 -1.63 0.85
H -0.47 -5.38 -0.13
H -3.20 0.56 -1.26
C -2.65 2.41 -0.31
H -0.15 2.83 -0.45
H -0.44 1.03 2.82
H 0.06 0.22 -1.99
H 2.95 -1.63 1.66
C 0.51 -2.62 -1.47
C 2.38 4.31 1.97
H 3.54 -1.31 0.02
O -1.82 2.86 0.77
C 0.36 3.22 1.58
H 2.74 -2.86 0.39
H -3.08 0.47 0.50
C -2.63 0.89 -0.39
N 0.32 -3.52 -0.52
C 1.40 -1.21 0.24
H -3.64 2.78 -0.09
C -0.72 0.41 1.96
O -1.25 -0.67 2.09
H -1.21 -5.75 -2.51
H 3.21 4.69 1.37
O 1.48 3.70 1.03
H 1.88 5.13 2.49
H -2.29 2.85 -1.24
C -0.48 2.51 0.54
O -0.73 0.75 -1.80
H -1.22 -0.71 -0.42
N 0.17 -2.70 -2.75
C -0.71 -4.85 -2.21
C 2.75 -1.79 0.60
C -0.44 -3.82 -3.11
H 2.72 3.58 2.69

Rotational constants (GHz): 0.472, 0.159, 0.141